Isomers (calculated, isolated molecules, 298.15 K)

C16H16N4OS (±0.3 kcal/mol):

| isomer | ΔH relative to the lowest isomer listed (kcal/mol) |
| --- | --- |
| O=C(Nc1cnnnc1)c1ccc2c(c1)[C@H]1CCCC[C@H]1S2 | 0.0 |
| O=C(Nc1cnnnc1)c1ccc2c(c1)[C@H]1CCCC[C@@H]1S2 | 1.0 |

C8H12O2 (±0.5 kcal/mol):

| isomer | ΔH relative to the lowest isomer listed (kcal/mol) |
| --- | --- |
| CC(=O)/C=C(\O)C1CCC1 | 0.0 |
| C/C(O)=C/C(=O)CC1CC1 | 2.6 |
| CCC/C=C/C(=O)CC=O | 3.8 |
| C=CCC(=O)/C=C/COC | 27.0 |

C11H21NO (±0.2 kcal/mol):

| isomer | ΔH relative to the lowest isomer listed (kcal/mol) |
| --- | --- |
| CC(=O)N[C@@H]1CC[C@@H](C(C)C)CC1 | 0.0 |
| CC(=O)N[C@@H]1CC[C@H](C(C)C)CC1 | 2.7 |

C10H11ClN2O2 (±0.7 kcal/mol):

| isomer | ΔH relative to the lowest isomer listed (kcal/mol) |
| --- | --- |
| CC(=O)NCNC(=O)c1cccc(Cl)c1 | 0.0 |
| CC(=O)NCC(=O)Nc1cccc(Cl)c1 | 0.6 |
| CC(=O)N[C@H](Cl)NC(=O)c1ccccc1 | 1.2 |
| CC(=O)Nc1cccc(NC(=O)CCl)c1 | 1.8 |
| CC(=O)Nc1cccc(C(=O)NCCl)c1 | 1.8 |
| NC(=O)CN(C=O)Cc1ccc(Cl)cc1 | 7.8 |
| N[C@H](C=O)C(=O)NCc1ccc(Cl)cc1 | 20.1 |

C4H5N3OS (±0.4 kcal/mol):

| isomer | ΔH relative to the lowest isomer listed (kcal/mol) |
| --- | --- |
| NC(=O)c1c[nH]c(S)n1 | 0.0 |
| NC(=O)c1cc(S)[nH]n1 | 12.8 |
| NC(=O)c1cc(S)n[nH]1 | 13.7 |
| CC(=O)NC(=S)NC#N | 14.9 |
| C#CNC(=S)NC(N)=O | 36.9 |

C18H24N2O4 (±1 kcal/mol):

| isomer | ΔH relative to the lowest isomer listed (kcal/mol) |
| --- | --- |
| CC[C@H](CC(N)=O)[C@]1(C(=O)c2cccc(C(N)=O)c2)CCCCO1 | 0.0 |
| COC(=O)[C@H]1C[C@H](C)CC[C@H](C(=O)Nc2ccccc2C(C)=O)N1 | 5.2 |
| COC(=O)c1ccc([C@H](O)[C@@H]2C[C@H](NC(=O)N3CCCC3)C2)cc1 | 22.4 |
| O=C(O[C@H]1C[C@H]2OCN[C@H]2[C@@H]2CCC[C@H]21)c1[nH]cc2c1CCCO2 | 29.3 |
| Cc1ccccc1O[C@]1(C[N+](=O)[O-])CC[C@H]2CCC[C@@]2(/C=N\O)C1 | 119.5 |